Enthalpies of isomers (calculated, isolated molecules, 298.15 K)

C5H10FN3O2S (±0.01 eV):

isomer: relative enthalpy (eV)
NN[C@]1([N+](=O)[O-])CCS[C@H](F)C1: 0.000
NN[C@]1([N+](=O)[O-])CCS[C@@H](F)C1: 0.064

C16H21N3O2 (±0.013 eV):

NC(=O)[C@]12C[C@H](/N=C/c3ccccc3)CC[C@H]1COCN2: 0.000
NC(=O)[C@]12C[C@H](/N=C/c3ccccc3)CC[C@@H]1COCN2: 0.236
NC(=O)[C@]12C[C@H](/N=C\c3ccccc3)CC[C@H]1COCN2: 0.237
NC(=O)[C@]12C[C@H](/N=C\c3ccccc3)CC[C@@H]1COCN2: 0.662

C4H4N2O3 (±0.008 eV):

N#C/C=C/OC[N+](=O)[O-]: 0.000
N#C/C=C\OC[N+](=O)[O-]: 0.002

C11H22O2 (±0.02 eV):

CC(=O)O[C@H](CC(C)C)C(C)(C)C: 0.000
CC(C)CC(=O)C[C@H](O)C(C)(C)C: 0.441
C[C@H](O[C@H]1CCCCO1)C(C)(C)C: 0.871
CCO[C@]1(CC(C)(C)C)CCOC1: 1.500
CC(C)(C)COCOCC1CCC1: 2.100
COC(CC(C)C)(OC)C1CCC1: 2.228
C=CCCC(OC)(OC)C(C)(C)C: 2.250

C4H6O3S (±0.008 eV):

O=C(O)[C@H](O)/C=C/S: 0.000
O=C(O)[C@H](O)/C=C\S: 0.014

C6H13N (±0.014 eV):

CC/N=C/C(C)C: 0.000
CC/C=N/CCC: 0.045
CCC/C=N/CC: 0.070
C=NCC(C)(C)C: 0.105
C=CC[C@H](N)CC: 0.162